Computed bond dissociation enthalpy by substituent (gas phase, 298.15 K, ±2 kJ/mol)

substituent: molecule | product | bond dissociation enthalpy (kJ/mol)
dimethylamino: COCC(=O)c1cccc(N(C)C)c1 | COCC(=O)c1cc[c]c(N(C)C)c1 + [H] | 465.2
carbamoyl: COCC(=O)c1cccc(C(N)=O)c1 | COCC(=O)c1cc[c]c(C(N)=O)c1 + [H] | 467.4
cyclopropyl: COCC(=O)c1cccc(C2CC2)c1 | COCC(=O)c1cc[c]c(C2CC2)c1 + [H] | 469.0
vinyl: C=Cc1cccc(C(=O)COC)c1 | C=Cc1[c]ccc(C(=O)COC)c1 + [H] | 469.8
ethyl: CCc1cccc(C(=O)COC)c1 | CCc1[c]ccc(C(=O)COC)c1 + [H] | 470.9
phenyl: COCC(=O)c1cccc(-c2ccccc2)c1 | COCC(=O)c1cc[c]c(-c2ccccc2)c1 + [H] | 470.9
aminomethyl: COCC(=O)c1cccc(CN)c1 | COCC(=O)c1cc[c]c(CN)c1 + [H] | 471.3
amino: COCC(=O)c1cccc(N)c1 | COCC(=O)c1cc[c]c(N)c1 + [H] | 473.6
mercapto: COCC(=O)c1cccc(S)c1 | COCC(=O)c1cc[c]c(S)c1 + [H] | 474.5
hydroxymethyl: COCC(=O)c1cccc(CO)c1 | COCC(=O)c1cc[c]c(CO)c1 + [H] | 474.7
acetamido: COCC(=O)c1cccc(NC(C)=O)c1 | COCC(=O)c1cc[c]c(NC(C)=O)c1 + [H] | 474.8
methoxycarbonyl: COCC(=O)c1cccc(C(=O)OC)c1 | COCC(=O)c1cc[c]c(C(=O)OC)c1 + [H] | 476.8
hydroxy: COCC(=O)c1cccc(O)c1 | COCC(=O)c1cc[c]c(O)c1 + [H] | 476.8
bromo: COCC(=O)c1cccc(Br)c1 | COCC(=O)c1cc[c]c(Br)c1 + [H] | 477.3
trifluoromethyl: COCC(=O)c1cccc(C(F)(F)F)c1 | COCC(=O)c1cc[c]c(C(F)(F)F)c1 + [H] | 478.0
chloro: COCC(=O)c1cccc(Cl)c1 | COCC(=O)c1cc[c]c(Cl)c1 + [H] | 479.2
cyano: COCC(=O)c1cccc(C#N)c1 | COCC(=O)c1cc[c]c(C#N)c1 + [H] | 479.5
methylsulfonyl: COCC(=O)c1cccc(S(C)(=O)=O)c1 | COCC(=O)c1cc[c]c(S(C)(=O)=O)c1 + [H] | 480.0
fluoro: COCC(=O)c1cccc(F)c1 | COCC(=O)c1cc[c]c(F)c1 + [H] | 482.3
nitro: COCC(=O)c1cccc([N+](=O)[O-])c1 | COCC(=O)c1cc[c]c([N+](=O)[O-])c1 + [H] | 483.8

ethynyl: C#CCOC(=O)c1ccccc1 | C#C[CH2] + [O]C(=O)c1ccccc1 | 312.2
phenyl: O=C(OCc1ccccc1)c1ccccc1 | [O]C(=O)c1ccccc1 + [CH2]c1ccccc1 | 320.0
formyl: O=CCOC(=O)c1ccccc1 | [CH2]C=O + [O]C(=O)c1ccccc1 | 333.9
methylthio: CSCOC(=O)c1ccccc1 | [CH2]SC + [O]C(=O)c1ccccc1 | 336.8
acetyl: CC(=O)COC(=O)c1ccccc1 | [CH2]C(C)=O + [O]C(=O)c1ccccc1 | 342.1
carboxy: O=C(O)COC(=O)c1ccccc1 | [CH2]C(=O)O + [O]C(=O)c1ccccc1 | 345.4
methoxycarbonyl: COC(=O)COC(=O)c1ccccc1 | [CH2]C(=O)OC + [O]C(=O)c1ccccc1 | 346.8
mercapto: O=C(OCS)c1ccccc1 | [O]C(=O)c1ccccc1 + [CH2]S | 348.0
carbamoyl: NC(=O)COC(=O)c1ccccc1 | [CH2]C(N)=O + [O]C(=O)c1ccccc1 | 353.6
dimethylamino: CN(C)COC(=O)c1ccccc1 | [CH2]N(C)C + [O]C(=O)c1ccccc1 | 358.4
bromo: O=C(OCBr)c1ccccc1 | [O]C(=O)c1ccccc1 + [CH2]Br | 362.4
acetamido: CC(=O)NCOC(=O)c1ccccc1 | [CH2]NC(C)=O + [O]C(=O)c1ccccc1 | 363.3
cyclopropyl: O=C(OCC1CC1)c1ccccc1 | [O]C(=O)c1ccccc1 + [CH2]C1CC1 | 364.0
trifluoromethyl: O=C(OCC(F)(F)F)c1ccccc1 | [O]C(=O)c1ccccc1 + [CH2]C(F)(F)F | 367.9
methyl: CCOC(=O)c1ccccc1 | [CH2]C + [O]C(=O)c1ccccc1 | 374.7
ethyl: CCCOC(=O)c1ccccc1 | [CH2]CC + [O]C(=O)c1ccccc1 | 376.1
aminomethyl: NCCOC(=O)c1ccccc1 | [CH2]CN + [O]C(=O)c1ccccc1 | 377.8
hydroxymethyl: O=C(OCCO)c1ccccc1 | [O]C(=O)c1ccccc1 + [CH2]CO | 378.4
tert-butyl: CC(C)(C)COC(=O)c1ccccc1 | [CH2]C(C)(C)C + [O]C(=O)c1ccccc1 | 380.5
hydroxy: O=C(OCO)c1ccccc1 | [O]C(=O)c1ccccc1 + [CH2]O | 389.3